# Computed bond strengths (gas phase, 298.15 K, ±0.02 eV)

## CSCC(=O)Nc1cccc(C(C)(C)C)c1

| bond | radicals formed | bond dissociation enthalpy (eV) |
| --- | --- | --- |
| C-S | [CH3] + CC(C)(C)c1cccc(NC(=O)C[S])c1 | 3.236 |
| C-S | C[S] + [CH2]C(=O)Nc1cccc(C(C)(C)C)c1 | 3.069 |
| C-C | [CH2]SC + CC(C)(C)c1cccc(N[C]=O)c1 | 3.525 |
| C-N | CSC[C]=O + CC(C)(C)c1cccc([NH])c1 | 3.711 |
| C-N | CSCC([NH])=O + CC(C)(C)c1c[c]ccc1 | 4.862 |
| C-C | CSCC(=O)Nc1c[c]ccc1 + C[C](C)C | 4.272 |
| C-C | CSCC(=O)Nc1cccc([C](C)C)c1 + [CH3] | 3.290 |
| C-H | [CH2]SCC(=O)Nc1cccc(C(C)(C)C)c1 + [H] | 4.120 |
| C-H | CS[CH]C(=O)Nc1cccc(C(C)(C)C)c1 + [H] | 3.871 |
| N-H | CSCC(=O)[N]c1cccc(C(C)(C)C)c1 + [H] | 4.193 |
| C-H | CSCC(=O)Nc1[c]ccc(C(C)(C)C)c1 + [H] | 4.914 |
| C-H | CSCC(=O)Nc1c[c]cc(C(C)(C)C)c1 + [H] | 4.870 |
| C-H | CSCC(=O)Nc1cc[c]c(C(C)(C)C)c1 + [H] | 4.860 |
| C-H | [CH2]C(C)(C)c1cccc(NC(=O)CSC)c1 + [H] | 4.423 |
| C-H | CSCC(=O)Nc1[c]c(C(C)(C)C)ccc1 + [H] | 4.848 |

## O=Cc1ccc(-c2ccccc2)[nH]1

| bond | radicals formed | bond dissociation enthalpy (eV) |
| --- | --- | --- |
| C-C | [CH]=O + [c]1ccc(-c2ccccc2)[nH]1 | 4.825 |
| C-C | O=Cc1cc[c][nH]1 + [c]1ccccc1 | 5.482 |
| C-H | O=[C]c1ccc(-c2ccccc2)[nH]1 + [H] | 4.001 |
| C-H | O=Cc1[c]cc(-c2ccccc2)[nH]1 + [H] | 5.190 |
| C-H | O=Cc1c[c]c(-c2ccccc2)[nH]1 + [H] | 5.172 |
| C-H | O=Cc1ccc(-c2[c]cccc2)[nH]1 + [H] | 4.855 |
| C-H | O=Cc1ccc(-c2c[c]ccc2)[nH]1 + [H] | 4.891 |
| C-H | O=Cc1ccc(-c2cc[c]cc2)[nH]1 + [H] | 4.906 |
| N-H | O=CC1=CC=C(c2ccccc2)[N]1 + [H] | 3.995 |

## C=CCSCC(=O)O

| bond | radicals formed | bond dissociation enthalpy (eV) |
| --- | --- | --- |
| C-C | [CH]=C + [CH2]SCC(=O)O | 4.158 |
| C-S | [CH2]C=C + O=C(O)C[S] | 2.719 |
| C-S | C=CC[S] + [CH2]C(=O)O | 3.070 |
| C-C | [CH2]SCC=C + O=[C]O | 3.692 |
| C-O | C=CCSC[C]=O + [OH] | 4.728 |
| C-H | [CH]=CCSCC(=O)O + [H] | 4.847 |
| C-H | C=[C]CSCC(=O)O + [H] | 4.740 |
| C-H | C=C[CH]SCC(=O)O + [H] | 3.698 |
| C-H | C=CCS[CH]C(=O)O + [H] | 3.767 |
| O-H | C=CCSCC([O])=O + [H] | 4.657 |

## Clc1cncc(-c2ccccc2)c1

| bond | radicals formed | bond dissociation enthalpy (eV) |
| --- | --- | --- |
| C-Cl | [Cl] + [c]1cncc(-c2ccccc2)c1 | 4.182 |
| C-C | Clc1c[c]cnc1 + [c]1ccccc1 | 5.136 |
| C-H | Clc1[c]ncc(-c2ccccc2)c1 + [H] | 4.721 |
| C-H | Clc1cn[c]c(-c2ccccc2)c1 + [H] | 4.662 |
| C-H | Clc1cncc(-c2[c]cccc2)c1 + [H] | 4.887 |
| C-H | Clc1cncc(-c2c[c]ccc2)c1 + [H] | 4.895 |
| C-H | Clc1cncc(-c2cc[c]cc2)c1 + [H] | 4.905 |
| C-H | Clc1[c]c(-c2ccccc2)cnc1 + [H] | 4.940 |

## FC(F)(F)C1CCCCC1c1ccccc1

| bond | radicals formed | bond dissociation enthalpy (eV) |
| --- | --- | --- |
| C-F | [F] + F[C](F)C1CCCCC1c1ccccc1 | 5.470 |
| C-C | F[C](F)F + [CH]1CCCCC1c1ccccc1 | 4.288 |
| C-C | FC(F)(F)C1[CH]CCCC1 + [c]1ccccc1 | 4.365 |
| C-H | FC(F)(F)[C]1CCCCC1c1ccccc1 + [H] | 4.330 |
| C-H | FC(F)(F)C1[CH]CCCC1c1ccccc1 + [H] | 4.323 |
| C-H | FC(F)(F)C1C[CH]CCC1c1ccccc1 + [H] | 4.307 |
| C-H | FC(F)(F)C1CC[CH]CC1c1ccccc1 + [H] | 4.309 |
| C-H | FC(F)(F)C1CCC[CH]C1c1ccccc1 + [H] | 4.303 |
| C-H | FC(F)(F)C1CCCC[C]1c1ccccc1 + [H] | 3.880 |
| C-H | FC(F)(F)C1CCCCC1c1[c]cccc1 + [H] | 4.847 |
| C-H | FC(F)(F)C1CCCCC1c1c[c]ccc1 + [H] | 4.880 |
| C-H | FC(F)(F)C1CCCCC1c1cc[c]cc1 + [H] | 4.898 |

## CS(=O)(=O)COC(=O)C(N)Br

| bond | radicals formed | bond dissociation enthalpy (eV) |
| --- | --- | --- |
| C-S | [CH3] + NC(Br)C(=O)OC[S](=O)=O | 3.157 |
| C-S | C[S](=O)=O + [CH2]OC(=O)C(N)Br | 2.919 |
| C-O | [CH2]S(C)(=O)=O + NC(Br)C([O])=O | 3.937 |
| C-O | CS(=O)(=O)C[O] + NC(Br)[C]=O | 4.387 |
| C-C | CS(=O)(=O)CO[C]=O + N[CH]Br | 3.907 |
| C-N | CS(=O)(=O)COC(=O)[CH]Br + [NH2] | 3.709 |
| C-Br | CS(=O)(=O)COC(=O)[CH]N + [Br] | 2.252 |
| C-H | [CH2]S(=O)(=O)COC(=O)C(N)Br + [H] | 4.551 |
| C-H | CS(=O)(=O)[CH]OC(=O)C(N)Br + [H] | 4.365 |
| C-H | CS(=O)(=O)COC(=O)[C](N)Br + [H] | 3.711 |
| N-H | CS(=O)(=O)COC(=O)C([NH])Br + [H] | 4.651 |

## C1=CC=CC(c2ccncc2)C=C1

| bond | radicals formed | bond dissociation enthalpy (eV) |
| --- | --- | --- |
| C-C | [CH]1C=CC=CC=C1 + [c]1ccncc1 | 3.145 |
| C-H | [C]1=CC=CC(c2ccncc2)C=C1 + [H] | 4.729 |
| C-H | [C]1=CC(c2ccncc2)C=CC=C1 + [H] | 4.532 |
| C-H | [C]1=CC=CC=CC1c1ccncc1 + [H] | 4.662 |
| C-H | C1=CC=C[C](c2ccncc2)C=C1 + [H] | 2.916 |
| C-H | [c]1cnccc1C1C=CC=CC=C1 + [H] | 4.898 |
| C-H | [c]1cc(C2C=CC=CC=C2)ccn1 + [H] | 4.639 |

## N#CCc1ccc(Oc2ccccc2)cc1

| bond | radicals formed | bond dissociation enthalpy (eV) |
| --- | --- | --- |
| C-C | [C]#N + [CH2]c1ccc(Oc2ccccc2)cc1 | 4.654 |
| C-C | [CH2]C#N + [c]1ccc(Oc2ccccc2)cc1 | 4.163 |
| C-O | N#CCc1cc[c]cc1 + [O]c1ccccc1 | 3.522 |
| C-O | N#CCc1ccc([O])cc1 + [c]1ccccc1 | 3.524 |
| C-H | N#C[CH]c1ccc(Oc2ccccc2)cc1 + [H] | 3.524 |
| C-H | N#CCc1[c]cc(Oc2ccccc2)cc1 + [H] | 4.916 |
| C-H | N#CCc1c[c]c(Oc2ccccc2)cc1 + [H] | 4.936 |
| C-H | N#CCc1ccc(Oc2[c]cccc2)cc1 + [H] | 4.928 |
| C-H | N#CCc1ccc(Oc2c[c]ccc2)cc1 + [H] | 4.890 |
| C-H | N#CCc1ccc(Oc2cc[c]cc2)cc1 + [H] | 4.923 |